Heats of reaction, calculated (gas phase, 298.15 K, machine-learned potential, ±3 kJ/mol)

| reaction | type | reaction enthalpy (kJ/mol) |
| --- | --- | --- |
| CC(=O)NN1CCN(OC(C)=O)CC1 + C → CC + CC(=O)NN1CCN(OC=O)CC1 | exchange of groups with methane | 45 |
| CC(=O)NN1CCN(OC(C)=O)CC1 + ClCl → CC(=O)ON1CCN(NC(=O)CCl)CC1 + Cl | chlorination of a saturated carbon | -104 |
| CC(=O)NN1CCN(OC(C)=O)CC1 + ClCl → CC(=O)NN1CCN(OC(=O)CCl)CC1 + Cl | chlorination of a saturated carbon | -96 |
| CC(=O)NN1CCN(OC(C)=O)CC1 + O → CC(=O)O + CC(=O)ON1CCN(N)CC1 | hydrolysis of the C(=O)-N bond | 11 |
| CC(=O)NN1CCN(c2ccccc2)CC1 + O[N+](=O)[O-] → CC(=O)NN1CCN(c2ccccc2[N+](=O)[O-])CC1 + O | nitration of the aromatic ring with nitric acid | -108 |
| CC(=O)NN1CCN(c2ccccc2)CC1 + O → CC(=O)O + NN1CCN(c2ccccc2)CC1 | hydrolysis of the C(=O)-N bond | 45 |
| CC(=O)NN1CCN(c2ccccc2)CC1 + ClCl → O=C(CCl)NN1CCN(c2ccccc2)CC1 + Cl | chlorination of a saturated carbon | -106 |
| CC(=O)NN1CCN(c2ccccc2)CC1 + ClCl → CC(=O)NN1CCN(c2ccc(Cl)cc2)CC1 + Cl | chlorination of the aromatic ring | -122 |
| CC(=O)NN1CCNCC1 + C → CC + O=CNN1CCNCC1 | exchange of groups with methane | 39 |
| CC(=O)NN1CCNCC1 + ClCl → CC(=O)NN1CCNCC1Cl + Cl | chlorination of a saturated carbon | -149 |
| CC(=O)NN1CCNCC1 + ClCl → CC(=O)NN1CCNC(Cl)C1 + Cl | chlorination of a saturated carbon | -126 |
| CC(=O)NN1CCNCC1 + O → CC(=O)O + NN1CCNCC1 | hydrolysis of the C(=O)-N bond | 15 |
| CC(=O)ON1CCN(Br)CC1 + C → CC + O=CON1CCN(Br)CC1 | exchange of groups with methane | 33 |
| CC(=O)ON1CCN(Br)CC1 + ClCl → O=C(CCl)ON1CCN(Br)CC1 + Cl | chlorination of a saturated carbon | -102 |
| CC(=O)ON1CCN(Br)CC1 + ClCl → CC(=O)ON1CCN(Br)CC1Cl + Cl | chlorination of a saturated carbon | -136 |
| CC(=O)ON1CCN(C(=O)O)CC1 + CO → COC(=O)N1CCN(OC(C)=O)CC1 + O | esterification with methanol | -17 |
| CC(=O)ON1CCN(C(=O)O)CC1 + ClCl → CC(=O)ON1CCN(C(=O)O)C(Cl)C1 + Cl | chlorination of a saturated carbon | -125 |
| CC(=O)ON1CCN(C(=O)O)CC1 + CN → CNC(=O)N1CCN(OC(C)=O)CC1 + O | condensation of the acid with methylamine | -11 |
| CC(=O)ON1CCN(C(=O)O)CC1 + C → CC + O=CON1CCN(C(=O)O)CC1 | exchange of groups with methane | 41 |
| CC(=O)ON1CCN(C(C)C)CC1 + ClCl → CC(C)N1CCN(OC(=O)CCl)CC1 + Cl | chlorination of a saturated carbon | -95 |
| CC(=O)ON1CCN(C(C)C)CC1 + ClCl → CC(=O)ON1CCN(C(C)C)C(Cl)C1 + Cl | chlorination of a saturated carbon | -142 |
| CC(=O)ON1CCN(C(C)C)CC1 + C → CC + CCN1CCN(OC(C)=O)CC1 | exchange of groups with methane | 31 |